# Computed isomers (gas phase, 298.15 K)

## C11H10O (±0.5 kcal/mol)

{"isomer": "C#CCC(=O)Cc1ccccc1", "delta_h_relative_to_the_lowest_isomer_listed_kcal_per_mol": 0.0}
{"isomer": "C#CCC(=O)/C(C#CC)=C/C=C", "delta_h_relative_to_the_lowest_isomer_listed_kcal_per_mol": 57.6}

## C8H6N4O (±0.6 kcal/mol)

{"isomer": "CC(=O)c1cc2ncnnc2cn1", "delta_h_relative_to_the_lowest_isomer_listed_kcal_per_mol": 0.0}
{"isomer": "C(=C\\c1conn1)/c1ccncn1", "delta_h_relative_to_the_lowest_isomer_listed_kcal_per_mol": 23.8}
{"isomer": "O/N=C/c1ccc2nncnc2c1", "delta_h_relative_to_the_lowest_isomer_listed_kcal_per_mol": 29.6}
{"isomer": "O/N=C/c1cccc2cnnnc12", "delta_h_relative_to_the_lowest_isomer_listed_kcal_per_mol": 45.7}
{"isomer": "c1ccc(/N=N/c2cnno2)cc1", "delta_h_relative_to_the_lowest_isomer_listed_kcal_per_mol": 46.1}

## C9H13F3N2O6 (±0.3 kcal/mol)

{"isomer": "CCOC[C@@]1([N+](=O)[O-])C[C@@H](C(=O)O)[C@H](OC(F)(F)F)N1", "delta_h_relative_to_the_lowest_isomer_listed_kcal_per_mol": 0.0}
{"isomer": "CCOC[C@@]1([N+](=O)[O-])C[C@H](C(=O)O)[C@H](OC(F)(F)F)N1", "delta_h_relative_to_the_lowest_isomer_listed_kcal_per_mol": 1.9}
{"isomer": "CCOC[C@@]1([N+](=O)[O-])C[C@@H](C(=O)O)[C@@H](OC(F)(F)F)N1", "delta_h_relative_to_the_lowest_isomer_listed_kcal_per_mol": 2.1}
{"isomer": "CCOC[C@@]1([N+](=O)[O-])C[C@H](C(=O)O)[C@@H](OC(F)(F)F)N1", "delta_h_relative_to_the_lowest_isomer_listed_kcal_per_mol": 2.2}

## C18H25N3OS (±0.3 kcal/mol)

{"isomer": "Oc1cc2snnc2c(CCC[C@@H]2CC[C@H]3CCCC[C@@H]3C2)n1", "delta_h_relative_to_the_lowest_isomer_listed_kcal_per_mol": 0.0}
{"isomer": "Oc1cc2snnc2c(CCC[C@@H]2CC[C@@H]3CCCC[C@H]3C2)n1", "delta_h_relative_to_the_lowest_isomer_listed_kcal_per_mol": 3.3}
{"isomer": "Oc1cc2snnc2c(CCC[C@@H]2CC[C@@H]3CCCC[C@@H]3C2)n1", "delta_h_relative_to_the_lowest_isomer_listed_kcal_per_mol": 8.8}
{"isomer": "Oc1cc2snnc2c(CCC[C@@H]2CC[C@H]3CCCC[C@H]3C2)n1", "delta_h_relative_to_the_lowest_isomer_listed_kcal_per_mol": 9.9}

## C13H16N2O (±0.3 kcal/mol)

{"isomer": "C=C[C@@H](N/C=C\\CC(C)=O)c1ccncc1", "delta_h_relative_to_the_lowest_isomer_listed_kcal_per_mol": 0.0}
{"isomer": "C=C[C@@H](N/C=C/CC(C)=O)c1ccncc1", "delta_h_relative_to_the_lowest_isomer_listed_kcal_per_mol": 1.7}

## C10H20ClPS (±0.2 kcal/mol)

{"isomer": "CC[C@@H]1CCC[C@](Cl)(P(C)C)[C@@H]1S", "delta_h_relative_to_the_lowest_isomer_listed_kcal_per_mol": 0.0}
{"isomer": "CC[C@@H]1CCC[C@](Cl)(P(C)C)[C@H]1S", "delta_h_relative_to_the_lowest_isomer_listed_kcal_per_mol": 0.6}
{"isomer": "CC[C@@H]1CCC[C@@](Cl)(P(C)C)[C@H]1S", "delta_h_relative_to_the_lowest_isomer_listed_kcal_per_mol": 1.2}
{"isomer": "CC[C@@H]1CCC[C@@](Cl)(P(C)C)[C@@H]1S", "delta_h_relative_to_the_lowest_isomer_listed_kcal_per_mol": 3.0}